## Computed deprotonation enthalpies (gas phase, 298.15 K, machine-learned potential, ±0.5 kcal/mol)

### COC(=O)C=CCC#N

ion formed: atom, deprotonation enthalpy (kcal/mol)
COC(=O)C=C[CH-]C#N: C, 335.5

### COC(=O)C=CCC(=O)O

COC(=O)C=CCC(=O)[O-]: O, 336.9
COC(=O)C=C[CH-]C(=O)O: C, 337.6

### COC(=O)C=CCC(C)=O

COC(=O)C=C[CH-]C(C)=O: C, 338.6
[CH2-]C(=O)CC=CC(=O)OC: C, 359.5